## Electron affinities of radicals (computed, gas phase, 298.15 K, ±2 kJ/mol)

| radical | anion | electron affinity (kJ/mol) |
| --- | --- | --- |
| [NH]Cc1ccc2nc(C3CC3)[nH]c2c1 | [NH-]Cc1ccc2nc(C3CC3)[nH]c2c1 | 94.9 |
| [CH2]S(=O)COOC | [CH2-]S(=O)COOC | 194.9 |
| [CH2]C(=O)Nc1coc(S(C)(=O)=O)n1 | [CH2-]C(=O)Nc1coc(S(C)(=O)=O)n1 | 220.6 |
| CSc1cnc([NH])nc1 | CSc1cnc([NH-])nc1 | 251.7 |
| [CH2]S(=O)(=O)c1nc(NC(C)=O)co1 | [CH2-]S(=O)(=O)c1nc(NC(C)=O)co1 | 271.7 |
| NCc1ccc2c(c1)[N]C(C1CC1)=N2 | NCc1ccc2nc(C3CC3)[n-]c2c1 | 295.2 |
| COC(=O)c1cc([O])ccn1 | COC(=O)c1cc([O-])ccn1 | 313.7 |
| CC(=O)[N]c1coc(S(C)(=O)=O)n1 | CC(=O)[N-]c1coc(S(C)(=O)=O)n1 | 317.0 |
| [O]S(=O)(=O)OC1CCCC([N+](=O)[O-])C1 | O=[N+]([O-])C1CCCC(OS(=O)(=O)[O-])C1 | 495.5 |